Bonds broken and formed (calculated, gas phase, 298.15 K, bond dissociation enthalpies in kJ/mol, from a machine-learned potential, ±2 kJ/mol)

OB(O)C1CCO1 + chlorine, ClCl -> OB(O)C1(Cl)CCO1 + hydrogen chloride, Cl; broken C-H in OB(O)C1CCO1 353.9, Cl-Cl in chlorine, ClCl 242.0; formed C-Cl in OB(O)C1(Cl)CCO1 306.3, H-Cl in hydrogen chloride, Cl 431.1; ΔH 595.9 - 737.4 = -141.5 kJ/mol